**Bond dissociation enthalpies, computed (isolated molecules, 298.15 K, from a machine-learned potential, ±0.5 kcal/mol)**

**Nc1nccc(C=O)n1**

bond: radicals formed; bond dissociation enthalpy (kcal/mol)
C-C: Nc1n[c]ccn1 + [CH]=O; 91.8
C-H: Nc1nccc([C]=O)n1 + [H]; 93.4
N-H: [NH]c1nccc(C=O)n1 + [H]; 104.6
C-H: Nc1n[c]cc(C=O)n1 + [H]; 107.0
C-N: [NH2] + O=Cc1ccn[c]n1; 112.2
C-H: Nc1nc[c]c(C=O)n1 + [H]; 117.7

**CC(C)(C)c1ncco1**

C-C: [CH3] + C[C](C)c1ncco1; 74.9
C-H: [CH2]C(C)(C)c1ncco1 + [H]; 103.2
C-C: C[C](C)C + [c]1ncco1; 110.1
C-H: CC(C)(C)c1n[c]co1 + [H]; 118.8
C-H: CC(C)(C)c1nc[c]o1 + [H]; 120.9

**c1nc2c(s1)CCNC2**

C-H: [CH]1NCCc2scnc21 + [H]; 80.9
C-H: [CH]1CNCc2ncsc21 + [H]; 85.9
C-H: [CH]1Cc2scnc2CN1 + [H]; 92.4
N-H: c1nc2c(s1)CC[N]C2 + [H]; 95.6
C-H: [c]1nc2c(s1)CCNC2 + [H]; 111.1

**CCC1CC(=O)NC1=O**

C-C: [CH2]C + O=C1[CH]CC(=O)N1; 84.0
C-C: [CH3] + [CH2]C1CC(=O)NC1=O; 90.5
C-H: CC[C]1CC(=O)NC1=O + [H]; 90.9
C-H: CCC1[CH]C(=O)NC1=O + [H]; 95.0
C-H: C[CH]C1CC(=O)NC1=O + [H]; 99.5
C-H: [CH2]CC1CC(=O)NC1=O + [H]; 101.6
N-H: CCC1CC(=O)[N]C1=O + [H]; 122.5

**CC(=S)P(C)C**

C-P: C[C]=S + C[P]C; 67.9
C-P: C[P]C(C)=S + [CH3]; 70.4
C-C: [CH3] + CP(C)[C]=S; 78.5
C-H: [CH2]C(=S)P(C)C + [H]; 84.7
C-H: [CH2]P(C)C(C)=S + [H]; 96.8

**NN1CCC(CO)C1**

N-N: [NH2] + OCC1CC[N]C1; 63.0
N-H: [NH]N1CCC(CO)C1 + [H]; 82.6
C-C: NN1C[CH]CC1 + [CH2]O; 86.7
C-H: NN1[CH]C(CO)CC1 + [H]; 92.7
C-H: NN1CCC([CH]O)C1 + [H]; 93.6
C-H: NN1[CH]CC(CO)C1 + [H]; 94.1
C-O: [CH2]C1CCN(N)C1 + [OH]; 96.8
C-H: NN1C[CH]C(CO)C1 + [H]; 98.5
C-H: NN1CC[C](CO)C1 + [H]; 99.1
O-H: NN1CCC(C[O])C1 + [H]; 106.3